**Calculated isomers of C10H10N4O3S3 (gas phase, 298.15 K, from a machine-learned potential, ±0.013 eV)**

{"isomer": "CSc1ncc(S(=O)(=O)c2csc(/C=N\\O)n2)cc1N", "delta_h_relative_to_the_lowest_isomer_listed_ev": 0.000}
{"isomer": "CSc1ncc(S(=O)(=O)c2csc(/C=N/O)n2)cc1N", "delta_h_relative_to_the_lowest_isomer_listed_ev": 0.004}